Deprotonation enthalpies of OCc1cc[nH]c1O, calculated (gas phase, 298.15 K, machine-learned potential, ±1.9 kJ/mol):

| ion formed | atom | deprotonation enthalpy (kJ/mol) |
| --- | --- | --- |
| [O-]c1[nH]ccc1CO | O | 1432 |
| OCc1cc[n-]c1O | N | 1458 |